Computed proton affinities (gas phase, 298.15 K, machine-learned potential, ±0.5 kcal/mol)

OCCC(CO)CF:

ion formed,atom,proton affinity (kcal/mol)
OCCC(C[OH2+])CF,O,210.8
OCC(CF)CC[OH2+],O,210.0

OCCCC(F)F:

ion formed,atom,proton affinity (kcal/mol)
[OH2+]CCCC(F)F,O,194.2

OCCCC1CCC1:

ion formed,atom,proton affinity (kcal/mol)
[OH2+]CCCC1CCC1,O,189.7